# Electron affinities of radicals (calculated, gas phase, 298.15 K, ±2 kJ/mol)

| radical | anion | electron affinity (kJ/mol) |
| --- | --- | --- |
| O=C(OO)[C]1CCCCC1 | O=C(OO)[C-]1CCCCC1 | 187.9 |
| [O]OC(=O)C1CCCCC1 | O=C(O[O-])C1CCCCC1 | 236.7 |